Electron affinities of radicals (calculated, gas phase, 298.15 K, ±0.03 eV):

radical	anion	electron affinity (eV)
[C]#Cc1ccc(SC)c(NC(=O)C2CCSCS2)c1	[C-]#Cc1ccc(SC)c(NC(=O)C2CCSCS2)c1	3.457
C#Cc1ccc(SC)c([N]C(=O)C2CCSCS2)c1	C#Cc1ccc(SC)c([N-]C(=O)C2CCSCS2)c1	3.280
C#Cc1ccc(SC)c(NC(=O)[C]2CCSCS2)c1	C#Cc1ccc(SC)c(NC(=O)[C-]2CCSCS2)c1	2.320
[C]#Cc1ccc2ncc(NO)nc2c1NN	[C-]#Cc1ccc2ncc(NO)nc2c1NN	3.124
C#Cc1ccc2ncc([N]O)nc2c1NN	C#Cc1ccc2ncc([N-]O)nc2c1NN	2.682
C#Cc1ccc2ncc(N[O])nc2c1NN	C#Cc1ccc2ncc(N[O-])nc2c1NN	2.076
C#Cc1ccc2ncc(NO)nc2c1[N]N	C#Cc1ccc2ncc(NO)nc2c1[N-]N	1.787
C#Cc1ccc2ncc(NO)nc2c1N[NH]	C#Cc1ccc2ncc(NO)nc2c1N[NH-]	1.486
[C]#Cc1cccc(C(=O)O)c1N	[C-]#Cc1cccc(C(=O)O)c1N	3.294
C#Cc1cccc(C([O])=O)c1N	C#Cc1cccc(C(=O)[O-])c1N	3.891
C#Cc1cccc(C(=O)O)c1[NH]	C#Cc1cccc(C(=O)O)c1[NH-]	3.204
[C]#Cc1cccc(C(=O)Oc2nncnc2C=C)c1	[C-]#Cc1cccc(C(=O)Oc2nncnc2C=C)c1	3.599